## Geometry and vibrations, computed (isolated molecules, Å, at the energy minimum)

### C#C[C@H](C=O)CC(F)(F)F, C6H5F3O

15
C#C[C@H](C=O)CC(F)(F)F C6H5F3O
C -1.7103 -0.6473 1.9738
C -0.7971 -0.2380 1.3042
C 0.2898 0.3418 0.5171
C 0.4031 1.8208 0.8810
O 0.5223 2.6995 0.0695
C 0.1373 0.1668 -0.9905
C 0.4452 -1.2289 -1.4570
F -0.3949 -2.1393 -0.9585
F 0.3744 -1.3093 -2.7895
F 1.6846 -1.6023 -1.1026
H -2.5112 -1.0347 2.5534
H 1.2324 -0.1122 0.8431
H 0.3729 2.0280 1.9624
H 0.8246 0.8394 -1.4989
H -0.8732 0.4155 -1.3073

Frequencies (harmonic, cm-1): 27, 74, 88, 146, 161, 216, 242, 348, 373, 479, 517, 542, 562, 603, 658, 674, 708, 811, 873, 890, 1012, 1036, 1126, 1162, 1191, 1272, 1282, 1304, 1347, 1413, 1427, 1481, 1788, 2180, 2972, 3025, 3094, 3151, 3461
Zero-point energy: 2.710 eV
Entropy at 298.15 K (vibrations below 60 cm^-1 counted as 60): 415.1 J/(mol K)
Rotational constants (GHz): 1.819, 0.954, 0.722

### CP(C)c1nnoc1CCCc1ncc[nH]1, C10H15N4OP

31
CP(C)c1nnoc1CCCc1ncc[nH]1 C10H15N4OP
C 1.7827 2.1220 -1.3916
P 0.8237 0.5836 -1.6537
C 0.8178 0.5132 -3.4834
C -0.8418 1.2089 -1.3502
N -1.3336 2.3883 -1.8971
N -2.5039 2.6059 -1.5183
O -2.8920 1.5297 -0.6490
C -1.8473 0.7026 -0.5804
C -1.9876 -0.4928 0.2923
C -1.7941 -0.1481 1.7749
C -0.3299 0.1066 2.1427
C 0.4781 -1.1481 2.1408
N 0.5102 -2.0204 3.1254
C 1.3266 -3.0383 2.6870
C 1.7858 -2.7741 1.4279
N 1.2366 -1.5606 1.0895
H 2.8087 1.9521 -1.7165
H 1.7979 2.3695 -0.3313
H 1.3569 2.9545 -1.9498
H 0.1688 -0.2953 -3.8148
H 1.8295 0.3063 -3.8307
H 0.4722 1.4531 -3.9121
H -2.9825 -0.9085 0.1351
H -1.2621 -1.2455 -0.0176
H -2.1602 -0.9764 2.3808
H -2.3969 0.7277 2.0182
H 0.1091 0.8385 1.4600
H -0.2811 0.5270 3.1456
H 1.5399 -3.8927 3.3043
H 2.4362 -3.3137 0.7648
H 1.3322 -1.0749 0.2071

Frequencies (harmonic, cm-1): 27, 32, 68, 77, 85, 103, 115, 145, 194, 199, 207, 219, 244, 286, 314, 358, 393, 426, 459, 461, 624, 632, 655, 658, 692, 698, 710, 735, 735, 748, 772, 838, 839, 872, 879, 897, 924, 932, 964, 978, 999, 1011, 1015, 1088, 1113, 1124, 1136, 1147, 1169, 1196, 1202, 1282, 1311, 1320, 1334, 1338, 1361, 1374, 1393, 1417, 1444, 1463, 1471, 1476, 1483, 1483, 1487, 1493, 1496, 1517, 1598, 1608, 3036, 3038, 3042, 3054, 3062, 3106, 3111, 3114, 3129, 3129, 3134, 3136, 3258, 3284, 3515
Zero-point energy: 6.800 eV
Entropy at 298.15 K (vibrations below 60 cm^-1 counted as 60): 538.5 J/(mol K)
Rotational constants (GHz): 0.737, 0.328, 0.254

### COc1cscc1CO, C6H8O2S

17
COc1cscc1CO C6H8O2S
C 0.3593 0.3772 2.4383
O -0.0704 0.6239 1.1108
C 0.3102 -0.3124 0.2013
C 1.0273 -1.4550 0.4192
S 1.2487 -2.3153 -1.0511
C 0.3739 -1.1438 -1.9419
C -0.0722 -0.1202 -1.1617
C -0.8573 1.0733 -1.6094
O -2.1075 1.1798 -0.9469
H -0.0623 -0.5575 2.8111
H 1.4482 0.3298 2.4849
H 0.0016 1.2073 3.0373
H 1.4292 -1.8374 1.3401
H 0.2289 -1.2657 -3.0023
H -0.2663 1.9803 -1.4506
H -1.0748 0.9959 -2.6720
H -1.9164 1.2398 -0.0070

Frequencies (harmonic, cm-1): 84, 105, 145, 200, 220, 280, 293, 380, 427, 482, 494, 559, 615, 668, 739, 793, 807, 868, 895, 986, 1046, 1073, 1163, 1186, 1189, 1202, 1239, 1256, 1374, 1431, 1453, 1469, 1502, 1507, 1518, 1524, 1618, 3017, 3026, 3096, 3115, 3164, 3246, 3266, 3816
Zero-point energy: 3.629 eV
Entropy at 298.15 K (vibrations below 60 cm^-1 counted as 60): 391.4 J/(mol K)
Rotational constants (GHz): 1.787, 1.286, 0.781